Computed conformers of C(=N/[C@H]1N[C@H]2CNCCC[C@@H]2CS1)/[C@@H]1CC[C@@H]2CCS[C@@H]2C1 (isolated molecules, atoms numbered as in the SMILES, hydrogens last, machine-learned potential, ±0.4 kJ/mol)

conformer: shape | energy above the lowest (kJ/mol)
1: C1-N2-C3-N4 -59°; N2-C1-C14-C15 -134° | 0.0
2: C1-N2-C3-N4 149°; N2-C1-C14-C15 -88° | 0.8
3: C1-N2-C3-N4 175°; N2-C1-C14-C15 -127° | 10.5
4: C1-N2-C3-N4 126°; N2-C1-C14-C15 55° | 15.3